**Electron affinities of radicals (calculated, isolated molecules, 298.15 K, from a machine-learned potential, ±0.03 eV)**

radical	anion	electron affinity (eV)
[NH]c1ccc(C2NC(=O)C2c2ccccc2)cc1	[NH-]c1ccc(C2NC(=O)C2c2ccccc2)cc1	2.047
Nc1ccc(C2[N]C(=O)C2c2ccccc2)cc1	Nc1ccc(C2[N-]C(=O)C2c2ccccc2)cc1	3.086
Nc1ccc(C2NC(=O)[C]2c2ccccc2)cc1	Nc1ccc(C2NC(=O)[C-]2c2ccccc2)cc1	2.007
[CH2]C(=O)OCC(C)OC(=O)Cc1ccccc1	[CH2-]C(=O)OCC(C)OC(=O)Cc1ccccc1	2.211
CC(=O)OCC(C)OC(=O)[CH]c1ccccc1	CC(=O)OCC(C)OC(=O)[CH-]c1ccccc1	2.168
O=C(O)[CH]CC(=O)ON=CS	O=C(O)[CH-]CC(=O)ON=CS	2.001
O=C(O)C[CH]C(=O)ON=CS	O=C(O)C[CH-]C(=O)ON=CS	2.850
O=C(O)CCC(=O)ON=C[S]	O=C(O)CCC(=O)ON=C[S-]	3.518
[O]Cc1nccc(S)n1	[O-]Cc1nccc(S)n1	2.181
OCc1nccc([S])n1	OCc1nccc([S-])n1	3.360
O=C([N]C[N+](=O)[O-])OCc1ccccc1	O=C([N-]C[N+](=O)[O-])OCc1ccccc1	3.660
O=S(=O)([CH]C(F)(F)F)NCc1ccccc1	O=S(=O)([CH-]C(F)(F)F)NCc1ccccc1	3.066
O=S(=O)(CC(F)(F)F)[N]Cc1ccccc1	O=S(=O)(CC(F)(F)F)[N-]Cc1ccccc1	3.507
[CH2]C(=O)NCNC(=O)C(CS)S(C)(=O)=O	[CH2-]C(=O)NCNC(=O)C(CS)S(C)(=O)=O	2.310
CC(=O)[N]CNC(=O)C(CS)S(C)(=O)=O	CC(=O)[N-]CNC(=O)C(CS)S(C)(=O)=O	3.526
CC(=O)NC[N]C(=O)C(CS)S(C)(=O)=O	CC(=O)NC[N-]C(=O)C(CS)S(C)(=O)=O	3.949
CC(=O)NCNC(=O)[C](CS)S(C)(=O)=O	CC(=O)NCNC(=O)[C-](CS)S(C)(=O)=O	3.362
CC(=O)NCNC(=O)C(C[S])S(C)(=O)=O	CC(=O)NCNC(=O)C(C[S-])S(C)(=O)=O	3.221
[CH2]S(=O)(=O)C(CS)C(=O)NCNC(C)=O	[CH2-]S(=O)(=O)C(CS)C(=O)NCNC(C)=O	2.977
[O]c1cc2cccc(Br)c2[nH]1	[O-]c1cc2cccc(Br)c2[nH]1	2.351
OC1=Cc2cccc(Br)c2[N]1	Oc1cc2cccc(Br)c2[n-]1	2.693